**Electron affinities of radicals, calculated (gas phase, 298.15 K, machine-learned potential, ±0.02 eV)**

radical           anion              electron affinity (eV)
[O]C(=NO)n1ncnn1  [O-]C(=NO)n1ncnn1  3.442
[C]#CCC(C)C(C)C   [C-]#CCC(C)C(C)C   2.944